Calculated electron affinities of radicals (isolated molecules, 298.15 K, ±2 kJ/mol)

| radical | anion | electron affinity (kJ/mol) |
| --- | --- | --- |
| O=CC1CCCC(O)[N]1 | O=CC1CCCC(O)[N-]1 | 162.9 |
| [O]C1CCCC(C=O)N1 | O=CC1CCCC([O-])N1 | 227.2 |